# Calculated tautomers (gas phase, 298.15 K, ±0.4 kcal/mol)

tautomer A,tautomer B,ΔH (A to B) (kcal/mol),ΔG (A to B) (kcal/mol)
COC(O)=C1CSCS1,COC(=O)C1CSCS1,-22.9,-22.6